Calculated geometry (gas phase, Å, at the energy minimum)

**N#C[C@H](Br)CCl, C3H3BrClN**

Rotational constants (GHz): 3.075, 0.970, 0.757

9
N#C[C@H](Br)CCl C3H3BrClN
N -2.225 -0.963 1.017
C -1.364 -0.615 0.329
C -0.268 -0.168 -0.522
Br 0.445 -1.697 -1.495
C 0.866 0.461 0.266
Cl 0.294 1.952 1.045
H -0.646 0.519 -1.273
H 1.677 0.723 -0.406
H 1.222 -0.212 1.039

**N#C[C@H](Br)C[N+](=O)[O-], C3H3BrN2O2**

Rotational constants (GHz): 1.812, 1.055, 0.754

11
N#C[C@H](Br)C[N+](=O)[O-] C3H3BrN2O2
N 0.883 -1.382 2.687
C 0.723 -1.095 1.579
C 0.475 -0.707 0.197
Br 2.168 -0.395 -0.704
C -0.383 0.541 0.152
N -0.784 0.846 -1.257
O -0.800 2.018 -1.581
O -1.096 -0.100 -1.961
H -0.006 -1.517 -0.342
H 0.132 1.415 0.534
H -1.313 0.378 0.697

**N#C[C@H](Br)Cc1ccc(N)cc1, C9H9BrN2**

Rotational constants (GHz): 1.920, 0.276, 0.254

21
N#C[C@H](Br)Cc1ccc(N)cc1 C9H9BrN2
N -0.291 1.809 -3.138
C -0.307 0.671 -2.932
C -0.355 -0.756 -2.635
Br -1.098 -1.678 -4.188
C -1.182 -1.059 -1.383
C -0.535 -0.474 -0.158
C 0.424 -1.196 0.552
C 1.061 -0.652 1.657
C 0.752 0.641 2.085
N 1.342 1.169 3.232
C -0.211 1.367 1.381
C -0.840 0.816 0.275
H 0.658 -1.135 -2.532
H -1.258 -2.142 -1.299
H -2.187 -0.664 -1.527
H 0.673 -2.203 0.241
H 1.795 -1.234 2.200
H 2.242 0.779 3.456
H 1.356 2.174 3.269
H -0.467 2.368 1.704
H -1.575 1.401 -0.262

**N#CC(C#N)CC1CC1, C7H8N2**

Rotational constants (GHz): 2.564, 1.033, 0.807

17
N#CC(C#N)CC1CC1 C7H8N2
N 0.098 3.849 -0.778
C 0.096 2.700 -0.897
C 0.072 1.235 -0.981
C 1.018 0.761 -2.000
N 1.765 0.343 -2.776
C 0.372 0.597 0.391
C 0.251 -0.899 0.340
C -0.191 -1.634 1.570
C -1.120 -1.515 0.393
H -0.928 0.933 -1.298
H -0.345 1.007 1.104
H 1.368 0.905 0.711
H 0.979 -1.399 -0.285
H -0.417 -1.044 2.445
H 0.252 -2.596 1.771
H -1.304 -2.396 -0.202
H -1.964 -0.847 0.493